Tautomers, calculated (isolated molecules, 298.15 K, machine-learned potential, ±1.4 kJ/mol)

tautomer A,tautomer B,ΔH (A to B) (kJ/mol),ΔG (A to B) (kJ/mol)
Oc1ncon1,O=c1nco[nH]1,20.9,20.5
CC(=O)OC1CCC1 (acetoxycyclobutane),C=C(O)OC1CCC1,106.6,109.9